Deprotonation enthalpies (computed, gas phase, 298.15 K, from a machine-learned potential, ±2 kJ/mol)

CNC(=O)COC(F)(F)F

ion formed,atom,deprotonation enthalpy (kJ/mol)
C[N-]C(=O)COC(F)(F)F,N,1475.8
CNC(=O)[CH-]OC(F)(F)F,C,1530.3

CNC(=O)CON=O

ion formed,atom,deprotonation enthalpy (kJ/mol)
C[N-]C(=O)CON=O,N,1475.3
CNC(=O)[CH-]ON=O,C,1533.4

CNC(=O)COOC

ion formed,atom,deprotonation enthalpy (kJ/mol)
C[N-]C(=O)COOC,N,1495.2

CNC(=O)COP(=O)(OC)OC

ion formed,atom,deprotonation enthalpy (kJ/mol)
C[N-]C(=O)COP(=O)(OC)OC,N,1474.9
CNC(=O)[CH-]OP(=O)(OC)OC,C,1545.5

CNC(=O)CO[N+](=O)[O-]

ion formed,atom,deprotonation enthalpy (kJ/mol)
C[N-]C(=O)CO[N+](=O)[O-],N,1457.4

CNC(=O)CP(C)C

ion formed,atom,deprotonation enthalpy (kJ/mol)
C[N-]C(=O)CP(C)C,N,1489.3
CNC(=O)[CH-]P(C)C,C,1519.7